## Electron affinities of radicals, computed (gas phase, 298.15 K, from a machine-learned potential, ±2 kJ/mol)

radical,anion,electron affinity (kJ/mol)
CC(C[NH])COC(F)(F)F,CC(C[NH-])COC(F)(F)F,113
Cc1ccc([C]2CCOC2=O)cc1,Cc1ccc([C-]2CCOC2=O)cc1,189
C[Si](C)(C)CC(=O)[C](O)c1ccc(C#N)cc1,C[Si](C)(C)CC(=O)[C-](O)c1ccc(C#N)cc1,229
O=C(O)[CH]CC(O)=Cc1ccccc1,O=C(O)[CH-]CC(O)=Cc1ccccc1,251
[CH2]S(=O)(=O)C1COO1,[CH2-]S(=O)(=O)C1COO1,260
[O]C(=Cc1ccccc1)CCC(=O)O,O=C(O)CCC([O-])=Cc1ccccc1,264
C[Si](C)(C)[CH]C(=O)C(O)c1ccc(C#N)cc1,C[Si](C)(C)[CH-]C(=O)C(O)c1ccc(C#N)cc1,294
[O]C(=O)CCC(O)=Cc1ccccc1,O=C([O-])CCC(O)=Cc1ccccc1,427